# Calculated enthalpies of homolysis (isolated molecules, 298.15 K, ±0.4 kcal/mol)

## Nc1cscn1

{"bond": "N-H", "radicals_formed": "[NH]c1cscn1 + [H] (hydrogen atom)", "enthalpy_of_homolysis_kcal_per_mol": 89.3}
{"bond": "C-N", "radicals_formed": "[NH2] (amino radical) + [c]1cscn1", "enthalpy_of_homolysis_kcal_per_mol": 107.2}
{"bond": "C-H", "radicals_formed": "Nc1cs[c]n1 + [H] (hydrogen atom)", "enthalpy_of_homolysis_kcal_per_mol": 112.1}
{"bond": "C-H", "radicals_formed": "Nc1[c]scn1 + [H] (hydrogen atom)", "enthalpy_of_homolysis_kcal_per_mol": 116.2}

## Nc1nc(-c2ccccc2)cs1

{"bond": "N-H", "radicals_formed": "[NH]c1nc(-c2ccccc2)cs1 + [H] (hydrogen atom)", "enthalpy_of_homolysis_kcal_per_mol": 87.0}
{"bond": "C-N", "radicals_formed": "[NH2] (amino radical) + [c]1nc(-c2ccccc2)cs1", "enthalpy_of_homolysis_kcal_per_mol": 105.6}
{"bond": "C-H", "radicals_formed": "Nc1nc(-c2[c]cccc2)cs1 + [H] (hydrogen atom)", "enthalpy_of_homolysis_kcal_per_mol": 111.9}
{"bond": "C-H", "radicals_formed": "Nc1nc(-c2c[c]ccc2)cs1 + [H] (hydrogen atom)", "enthalpy_of_homolysis_kcal_per_mol": 112.5}
{"bond": "C-H", "radicals_formed": "Nc1nc(-c2cc[c]cc2)cs1 + [H] (hydrogen atom)", "enthalpy_of_homolysis_kcal_per_mol": 112.9}
{"bond": "C-H", "radicals_formed": "Nc1nc(-c2ccccc2)[c]s1 + [H] (hydrogen atom)", "enthalpy_of_homolysis_kcal_per_mol": 118.0}
{"bond": "C-C", "radicals_formed": "Nc1n[c]cs1 + [c]1ccccc1 (phenyl radical)", "enthalpy_of_homolysis_kcal_per_mol": 121.2}

## Nc1nc(Br)cs1

{"bond": "C-Br", "radicals_formed": "Nc1n[c]cs1 + [Br] (bromine atom)", "enthalpy_of_homolysis_kcal_per_mol": 82.1}
{"bond": "N-H", "radicals_formed": "[NH]c1nc(Br)cs1 + [H] (hydrogen atom)", "enthalpy_of_homolysis_kcal_per_mol": 87.4}
{"bond": "C-N", "radicals_formed": "[NH2] (amino radical) + Brc1cs[c]n1", "enthalpy_of_homolysis_kcal_per_mol": 106.9}
{"bond": "C-H", "radicals_formed": "Nc1nc(Br)[c]s1 + [H] (hydrogen atom)", "enthalpy_of_homolysis_kcal_per_mol": 120.1}

## Nc1nc(C=O)cs1

{"bond": "N-H", "radicals_formed": "[NH]c1nc(C=O)cs1 + [H] (hydrogen atom)", "enthalpy_of_homolysis_kcal_per_mol": 89.3}
{"bond": "C-H", "radicals_formed": "Nc1nc([C]=O)cs1 + [H] (hydrogen atom)", "enthalpy_of_homolysis_kcal_per_mol": 92.2}
{"bond": "C-C", "radicals_formed": "Nc1n[c]cs1 + [CH]=O (formyl radical)", "enthalpy_of_homolysis_kcal_per_mol": 100.7}
{"bond": "C-N", "radicals_formed": "[NH2] (amino radical) + O=Cc1cs[c]n1", "enthalpy_of_homolysis_kcal_per_mol": 106.6}
{"bond": "C-H", "radicals_formed": "Nc1nc(C=O)[c]s1 + [H] (hydrogen atom)", "enthalpy_of_homolysis_kcal_per_mol": 120.2}

## Nc1nc(CO)cs1

{"bond": "C-H", "radicals_formed": "Nc1nc([CH]O)cs1 + [H] (hydrogen atom)", "enthalpy_of_homolysis_kcal_per_mol": 81.0}
{"bond": "C-O", "radicals_formed": "[CH2]c1csc(N)n1 + [OH] (hydroxyl radical)", "enthalpy_of_homolysis_kcal_per_mol": 81.4}
{"bond": "N-H", "radicals_formed": "[NH]c1nc(CO)cs1 + [H] (hydrogen atom)", "enthalpy_of_homolysis_kcal_per_mol": 87.5}
{"bond": "C-C", "radicals_formed": "Nc1n[c]cs1 + [CH2]O", "enthalpy_of_homolysis_kcal_per_mol": 103.1}
{"bond": "O-H", "radicals_formed": "Nc1nc(C[O])cs1 + [H] (hydrogen atom)", "enthalpy_of_homolysis_kcal_per_mol": 105.6}
{"bond": "C-N", "radicals_formed": "[NH2] (amino radical) + OCc1cs[c]n1", "enthalpy_of_homolysis_kcal_per_mol": 106.2}
{"bond": "C-H", "radicals_formed": "Nc1nc(CO)[c]s1 + [H] (hydrogen atom)", "enthalpy_of_homolysis_kcal_per_mol": 119.0}

## Nc1nc(Cl)cs1

{"bond": "N-H", "radicals_formed": "[NH]c1nc(Cl)cs1 + [H] (hydrogen atom)", "enthalpy_of_homolysis_kcal_per_mol": 87.3}
{"bond": "C-Cl", "radicals_formed": "Nc1n[c]cs1 + [Cl] (chlorine atom)", "enthalpy_of_homolysis_kcal_per_mol": 97.0}
{"bond": "C-N", "radicals_formed": "[NH2] (amino radical) + Clc1cs[c]n1", "enthalpy_of_homolysis_kcal_per_mol": 106.9}
{"bond": "C-H", "radicals_formed": "Nc1nc(Cl)[c]s1 + [H] (hydrogen atom)", "enthalpy_of_homolysis_kcal_per_mol": 120.3}

## Nc1nc(F)cs1

{"bond": "N-H", "radicals_formed": "[NH]c1nc(F)cs1 + [H] (hydrogen atom)", "enthalpy_of_homolysis_kcal_per_mol": 86.0}
{"bond": "C-N", "radicals_formed": "[NH2] (amino radical) + Fc1cs[c]n1", "enthalpy_of_homolysis_kcal_per_mol": 107.3}
{"bond": "C-H", "radicals_formed": "Nc1nc(F)[c]s1 + [H] (hydrogen atom)", "enthalpy_of_homolysis_kcal_per_mol": 118.6}
{"bond": "C-F", "radicals_formed": "Nc1n[c]cs1 + [F] (fluorine atom)", "enthalpy_of_homolysis_kcal_per_mol": 127.4}

## Nc1nc(O)cs1

{"bond": "O-H", "radicals_formed": "Nc1nc([O])cs1 + [H] (hydrogen atom)", "enthalpy_of_homolysis_kcal_per_mol": 79.1}
{"bond": "N-H", "radicals_formed": "[NH]c1nc(O)cs1 + [H] (hydrogen atom)", "enthalpy_of_homolysis_kcal_per_mol": 83.4}
{"bond": "C-N", "radicals_formed": "[NH2] (amino radical) + Oc1cs[c]n1", "enthalpy_of_homolysis_kcal_per_mol": 106.7}
{"bond": "C-H", "radicals_formed": "Nc1nc(O)[c]s1 + [H] (hydrogen atom)", "enthalpy_of_homolysis_kcal_per_mol": 114.0}
{"bond": "C-O", "radicals_formed": "Nc1n[c]cs1 + [OH] (hydroxyl radical)", "enthalpy_of_homolysis_kcal_per_mol": 115.2}